## Computed geometry (gas phase, Å, at the energy minimum)

39
C12H20N4O3
N 4.58 -1.00 -1.82
H -2.62 1.73 -1.02
H -0.46 2.11 1.11
O -0.92 -1.90 1.17
H 4.86 -1.65 -3.82
C 4.25 -0.95 -3.26
H -0.89 1.41 -1.22
N 0.66 -0.25 0.79
C 1.26 -0.35 2.11
O -3.17 -1.49 1.63
C 1.46 -0.52 -0.29
H 2.14 0.28 2.16
H 0.54 0.01 2.84
N 2.78 -1.27 -3.40
C -2.43 2.78 1.57
O 2.81 -0.49 -0.05
H -3.36 -0.15 0.07
H -2.17 3.82 1.36
C -1.62 2.01 -0.67
C -0.72 -0.59 0.64
H 4.43 0.08 -3.60
C -3.08 -0.16 1.13
H -0.93 -0.62 -0.43
N 1.09 -0.71 -1.53
H -3.46 2.64 1.26
H 2.39 -0.84 -4.23
H -2.38 2.64 2.66
H -1.47 0.36 2.40
H -3.82 0.41 1.69
C -2.25 -2.31 0.96
H -2.46 -2.31 -0.11
C 3.31 -0.59 -1.33
C 2.31 -0.76 -2.18
C -1.48 1.84 0.84
H -1.46 3.05 -0.94
H -2.34 -3.31 1.38
H 4.75 -1.97 -1.56
C -1.67 0.39 1.33
H 1.53 -1.38 2.36
SMILES: CC(C)[C@H]1COCO[C@@H]1N(C)c1nc2c(o1)NCN2

43
C14H25N3S
H -2.09 -1.78 -0.24
C -1.87 -0.71 -0.30
H -1.98 -2.04 2.74
H 0.51 -2.79 -3.32
C 0.29 -3.03 -2.29
C 1.02 0.46 -0.63
C -1.79 0.02 2.11
C -0.95 -0.29 0.86
C 2.47 -2.17 -1.46
H 2.77 -3.19 -1.22
H -0.33 4.01 -0.41
H 0.66 -2.27 -0.32
H 3.01 -1.50 -0.79
H -0.80 -3.04 -2.18
H -3.32 -1.50 1.73
H 2.79 -1.96 -2.48
H -1.55 0.54 4.19
N 1.46 2.85 -0.43
C 0.54 -0.58 -1.65
H -0.48 1.43 3.13
C 1.41 1.74 -1.37
H 1.91 0.07 -0.13
C 0.14 3.21 0.16
H 0.66 -4.04 -2.09
H -1.19 1.96 -0.73
C -2.63 -1.20 2.51
H 0.68 1.94 -2.17
H -0.31 -1.15 1.12
C 0.95 -2.03 -1.35
H -0.15 -0.26 3.50
C -0.94 0.46 3.30
H 0.98 -0.33 -2.63
C 2.28 3.87 -0.70
H -2.81 -0.18 -0.23
H 0.60 1.08 1.37
N -0.73 2.07 0.17
N 3.00 4.76 -0.90
H 2.39 1.64 -1.83
H -2.47 0.84 1.85
H -3.21 -0.98 3.40
S -1.24 -0.33 -1.95
H 0.33 3.56 1.17
C -0.00 0.84 0.49
SMILES: CC(C)[C@H]1CS[C@H](C(C)C)[C@H]2CN(C#N)CN[C@H]21